# Isomers (calculated, isolated molecules, 298.15 K, ±0.2 kcal/mol)

## C14H22BNO4

| isomer | ΔH relative to the lowest isomer listed (kcal/mol) |
| --- | --- |
| COC(=O)OB(O)[C@H]1CCCC[C@H]2CCC[C@@H]2[C@@H]1C#N | 0.0 |
| COC(=O)OB(O)[C@H]1CCCC[C@@H]2CCC[C@H]2[C@H]1C#N | 2.4 |
| COC(=O)OB(O)[C@H]1CCCC[C@H]2CCC[C@H]2[C@@H]1C#N | 2.7 |
| COC(=O)OB(O)[C@H]1CCCC[C@H]2CCC[C@H]2[C@H]1C#N | 4.3 |

## C11H14O

| isomer | ΔH relative to the lowest isomer listed (kcal/mol) |
| --- | --- |
| O[C@H]1CC[C@@H]1Cc1ccccc1 | 0.0 |
| O[C@H]1CC[C@H]1Cc1ccccc1 | 1.1 |

## C10H9ClN2O

| isomer | ΔH relative to the lowest isomer listed (kcal/mol) |
| --- | --- |
| N#Cc1ccc(C/C(CCl)=N\O)cc1 | 0.0 |
| N#Cc1ccc(C/C(CCl)=N/O)cc1 | 0.9 |